**Enthalpies of isomers, computed (gas phase, 298.15 K)**

**C11H21N (±0.9 kJ/mol)**

isomer: enthalpy above the lowest of these (kJ/mol)
- C1CC[C@@H]2CCNCCC[C@@H]2C1: 0
- C1CC[C@@H]2CCNCCC[C@H]2C1: 3

**C5H10N2O3S (±0.9 kJ/mol)**

- C[S@@](=O)[C@H](N)C(=O)NCC=O: 0
- C[S@@](=O)[C@@H](N)C(=O)NCC=O: 14

**C12H19F3O2 (±1.1 kJ/mol)**

- CO[C@@H]1CC[C@@H](OC(F)(F)F)[C@H]2CCCC[C@@H]21: 0
- CO[C@@H]1CC[C@H](OC(F)(F)F)[C@@H]2CCCC[C@H]21: 6
- CO[C@@H]1CC[C@@H](OC(F)(F)F)[C@H]2CCCC[C@H]21: 12
- CO[C@@H]1CC[C@H](OC(F)(F)F)[C@@H]2CCCC[C@@H]21: 19

**C9H15NO (±2 kJ/mol)**

- C=C[C@@H](CC)N/C=C\C(C)=O: 0
- C=C[C@@H](N/C=C/C(=C)C)OC: 125
- C=C/C=C/N[C@@H](C=C)COC: 149
- C=C[C@@H](N/C=C\OC)C1CC1: 195